Computed reaction thermochemistry (isolated molecules, 298.15 K, machine-learned potential, ±0.6 kcal/mol)

reaction	type	heat of reaction (kcal/mol)
C#Cc1cnc[nH]1 + C (methane) → C#C (acetylene) + Cc1cnc[nH]1	exchange of groups with methane	7.5
C#Cc1cnc[nH]1 + O[N+](=O)[O-] (nitric acid) → C#Cc1cnc([N+](=O)[O-])[nH]1 + O (water)	nitration of the aromatic ring with nitric acid	-25.4